Tautomers, computed (gas phase, 298.15 K, ±1.9 kJ/mol)

tautomer A	tautomer B	ΔH (A to B) (kJ/mol)	ΔG (A to B) (kJ/mol)	B at equilibrium (%)
C=CCC=NC(C=C)CO	C=CC=CNC(C=C)CO	-5	-1	63